**Calculated bond strengths (gas phase, 298.15 K, ±0.5 kcal/mol)**

**COCC=CCCN**

bond	radicals formed	bond dissociation enthalpy (kcal/mol)
C-O	[CH3] + NCCC=CC[O]	83.7
C-O	C[O] + [CH2]C=CCCN	70.4
C-C	[CH2]OC + [CH]=CCCN	97.2
C-C	[CH]=CCOC + [CH2]CN	101.9
C-C	[CH2]C=CCOC + [CH2]N	68.3
C-N	[CH2]CC=CCOC + [NH2]	86.3
C-H	[CH2]OCC=CCCN + [H]	95.9
C-H	CO[CH]C=CCCN + [H]	80.7
C-H	COC[C]=CCCN + [H]	109.7
C-H	COCC=[C]CCN + [H]	107.7
C-H	COCC=C[CH]CN + [H]	86.7
C-H	COCC=CC[CH]N + [H]	91.7
N-H	COCC=CCC[NH] + [H]	100.1

**C#CCNC(=O)CO**

bond	radicals formed	bond dissociation enthalpy (kcal/mol)
C-C	[C]#C + [CH2]NC(=O)CO	116.4
C-N	C#C[CH2] + [NH]C(=O)CO	83.3
C-N	C#CC[NH] + O=[C]CO	98.7
C-C	C#CCN[C]=O + [CH2]O	86.1
C-O	C#CCNC([CH2])=O + [OH]	91.7
C-H	[C]#CCNC(=O)CO + [H]	133.9
C-H	C#C[CH]NC(=O)CO + [H]	82.6
N-H	C#CC[N]C(=O)CO + [H]	108.9
C-H	C#CCNC(=O)[CH]O + [H]	85.0
O-H	C#CCNC(=O)C[O] + [H]	105.7

**Nc1ccnc(Cl)n1**

bond	radicals formed	bond dissociation enthalpy (kcal/mol)
C-N	[NH2] + Clc1n[c]ccn1	109.0
C-Cl	Nc1ccn[c]n1 + [Cl]	93.6
N-H	[NH]c1ccnc(Cl)n1 + [H]	101.4
C-H	Nc1[c]cnc(Cl)n1 + [H]	115.2
C-H	Nc1c[c]nc(Cl)n1 + [H]	108.2

**C=CCOC(C)C=C**

bond	radicals formed	bond dissociation enthalpy (kcal/mol)
C-C	[CH]=C + [CH2]OC(C)C=C	96.8
C-O	[CH2]C=C + C=CC(C)[O]	71.8
C-O	C=CC[O] + C=C[CH]C	72.4
C-C	C=C[CH]OCC=C + [CH3]	72.6
C-C	C=CCO[CH]C + [CH]=C	96.8
C-H	[CH]=CCOC(C)C=C + [H]	111.2
C-H	C=[C]COC(C)C=C + [H]	108.7
C-H	C=C[CH]OC(C)C=C + [H]	80.3
C-H	C=CCO[C](C)C=C + [H]	82.7
C-H	[CH2]C(C=C)OCC=C + [H]	103.0
C-H	C=[C]C(C)OCC=C + [H]	109.4
C-H	[CH]=CC(C)OCC=C + [H]	111.1